## Geometry and vibrations, computed (isolated molecules, Å, at the energy minimum)

### CS(=O)(=O)[C@@H]1CC(=O)N(C(F)(F)F)C1, C6H8F3NO3S

22
C6H8F3NO3S
F 2.673 -1.857 0.038
S -1.862 0.524 -1.000
N 0.929 -0.561 0.664
F 2.465 -1.409 2.128
H -1.749 1.227 1.159
C 0.256 1.662 0.371
H 0.237 2.286 -0.520
H -1.014 -1.394 0.792
O 2.577 0.959 0.103
H -1.246 -0.331 -3.043
H 0.388 2.322 1.228
C -0.975 0.779 0.537
C 1.429 0.702 0.345
C 1.792 -1.629 0.996
C -0.454 -0.530 1.137
O -2.886 -0.442 -0.735
H -0.373 -1.167 -1.729
O -2.199 1.825 -1.498
F 1.066 -2.734 1.175
C -0.697 -0.203 -2.112
H -0.498 -0.497 2.227
H 0.143 0.469 -2.264

Vibrational wavenumbers, cm⁻¹: 26, 46, 56, 84, 140, 183, 210, 216, 231, 280, 308, 344, 384, 422, 436, 466, 511, 529, 558, 610, 628, 650, 702, 741, 777, 816, 927, 957, 970, 985, 996, 1042, 1091, 1151, 1169, 1188, 1223, 1227, 1234, 1256, 1312, 1313, 1326, 1340, 1360, 1379, 1416, 1455, 1462, 1476, 1544, 1826, 3052, 3062, 3078, 3106, 3136, 3137, 3165, 3178
Zero-point energy: 406.1 kJ/mol
Entropy at 298.15 K (vibrations below 60 cm^-1 counted as 60): 481.0 J/(mol K)
Rotational constants (GHz): 1.209, 0.408, 0.368

### C[Si](C)(CS(N)(=O)=O)c1oc(OCc2ccco2)nc1C(=O)O, C12H16N2O7SSi

39
C12H16N2O7SSi
O 3.651 2.154 -1.384
C 0.513 0.301 -1.056
H -1.630 1.948 -2.906
C 0.973 0.472 1.059
H -5.213 -1.858 -1.943
C 0.152 0.740 6.420
H 1.725 1.916 3.053
O 2.364 1.443 -3.059
C 0.516 -1.401 -3.587
C 2.572 1.532 -1.878
C 1.066 -0.221 6.696
H 0.821 -2.264 -2.995
H 2.669 -1.044 5.340
H 1.174 -0.750 7.625
H -0.123 1.845 -3.843
O 0.055 -0.025 0.219
S -3.301 -1.260 -2.888
C -1.951 -1.105 -1.780
H -1.586 1.003 -4.391
C 1.341 0.509 4.607
O 0.304 1.202 5.153
N 1.970 1.081 0.506
O -2.815 -1.909 -4.068
C 1.676 0.970 -0.854
C -1.006 1.296 -3.515
H -0.086 -1.756 -4.424
H 1.409 -0.909 -3.972
H 3.606 2.099 -0.418
H -2.315 -0.581 -0.897
N -4.331 -2.308 -2.139
C 1.710 0.840 3.221
O -3.961 0.006 -2.960
H 2.688 0.427 2.981
H -4.442 -3.150 -2.685
Si -0.475 -0.207 -2.577
C 1.846 -0.373 5.506
H -0.638 1.192 6.992
O 0.725 0.259 2.332
H -1.651 -2.112 -1.491

Vibrational wavenumbers, cm⁻¹: 17, 23, 29, 33, 35, 59, 69, 80, 94, 107, 126, 138, 142, 162, 165, 168, 173, 178, 196, 204, 242, 254, 282, 313, 330, 349, 374, 397, 417, 436, 485, 508, 564, 595, 610, 636, 639, 648, 653, 666, 696, 710, 723, 742, 752, 758, 762, 786, 792, 802, 828, 843, 850, 860, 874, 888, 900, 907, 940, 987, 991, 1036, 1052, 1068, 1079, 1110, 1120, 1149, 1168, 1183, 1187, 1209, 1246, 1266, 1290, 1297, 1306, 1318, 1364, 1398, 1405, 1421, 1426, 1441, 1452, 1464, 1467, 1473, 1496, 1545, 1593, 1621, 1643, 1657, 1822, 3035, 3040, 3067, 3074, 3122, 3128, 3133, 3134, 3134, 3136, 3260, 3272, 3294, 3535, 3648, 3710
Zero-point energy: 756.5 kJ/mol
Entropy at 298.15 K (vibrations below 60 cm^-1 counted as 60): 706.0 J/(mol K)
Rotational constants (GHz): 0.297, 0.105, 0.083

### CC(=O)OCC(=O)OC(=O)CCN, C7H11NO5

24
C7H11NO5
C 1.842 -1.278 1.003
H -1.639 3.115 -1.202
O 1.313 -2.024 2.079
C 0.970 -0.081 0.700
O 1.100 2.707 -0.808
C -0.399 -3.355 2.986
C 0.166 -2.681 1.778
O -0.306 -2.687 0.672
H 0.056 3.542 -2.810
H -2.416 2.065 -2.382
H 2.823 -0.930 1.317
N -0.742 3.021 -3.151
C -1.451 2.420 -2.026
C -0.679 1.225 -1.496
H -0.457 0.526 -2.304
H -1.340 3.680 -3.629
C 0.627 1.620 -0.884
H 1.937 -1.882 0.104
H -1.185 -4.037 2.684
H 0.382 -3.881 3.528
O 0.062 0.313 1.373
H -1.244 0.683 -0.738
H -0.809 -2.592 3.645
O 1.391 0.511 -0.439

Vibrational wavenumbers, cm⁻¹: 21, 31, 49, 60, 68, 91, 118, 144, 165, 236, 252, 295, 308, 324, 386, 453, 477, 532, 580, 602, 632, 671, 748, 806, 858, 869, 900, 942, 954, 1011, 1056, 1068, 1073, 1079, 1125, 1130, 1190, 1219, 1248, 1278, 1307, 1357, 1401, 1408, 1423, 1435, 1446, 1469, 1482, 1488, 1511, 1663, 1809, 1824, 1869, 3011, 3059, 3068, 3092, 3096, 3110, 3146, 3153, 3185, 3516, 3600
Zero-point energy: 496.3 kJ/mol
Entropy at 298.15 K (vibrations below 60 cm^-1 counted as 60): 509.4 J/(mol K)
Rotational constants (GHz): 1.968, 0.350, 0.322

### C=CCC/C(=N\CC(=O)OC)OC, C9H15NO3

28
C9H15NO3
C -0.722 0.261 -1.400
H 2.961 1.955 1.391
C -0.830 1.616 1.265
H -3.418 -1.640 2.481
N -1.541 -0.213 -0.319
C 2.642 0.972 1.068
O 0.672 -1.702 -1.107
H -1.342 0.445 -2.277
H -2.237 -2.112 1.220
H -0.528 2.225 0.416
H -1.538 2.195 1.857
H 3.349 0.378 0.506
C 0.310 -0.778 -1.784
H 2.152 -1.036 -4.404
H 2.684 -1.353 -2.728
H 0.064 0.709 2.991
H 1.478 -2.408 -3.481
C 0.399 1.282 2.124
H 0.834 2.212 2.491
H 1.144 -0.483 1.021
H -0.162 1.179 -1.201
C 1.430 0.506 1.364
C 1.850 -1.388 -3.425
O 0.810 -0.502 -3.000
C -1.547 0.379 0.802
O -2.276 -0.126 1.818
H -3.692 -1.218 0.766
C -2.947 -1.356 1.546

Vibrational wavenumbers, cm⁻¹: 24, 40, 63, 66, 77, 120, 142, 150, 169, 197, 215, 244, 269, 311, 360, 365, 432, 439, 475, 582, 627, 659, 708, 727, 802, 849, 914, 925, 937, 982, 1011, 1038, 1040, 1048, 1080, 1130, 1146, 1186, 1186, 1200, 1216, 1231, 1237, 1262, 1271, 1316, 1334, 1351, 1378, 1399, 1460, 1473, 1479, 1479, 1491, 1493, 1496, 1504, 1509, 1510, 1694, 1741, 1809, 3024, 3042, 3057, 3064, 3071, 3091, 3092, 3126, 3137, 3138, 3146, 3154, 3168, 3179, 3231
Zero-point energy: 620.8 kJ/mol
Entropy at 298.15 K (vibrations below 60 cm^-1 counted as 60): 514.6 J/(mol K)
Rotational constants (GHz): 0.994, 0.537, 0.404

### C[Si](C)(C)[P@@H]CCl, C4H12ClPSi

19
C4H12ClPSi
C 0.186 -0.597 -2.574
C -0.826 1.492 -0.090
C -1.121 -1.221 1.294
C 1.357 0.491 1.819
H -1.578 1.215 -0.830
P 1.238 -1.045 -1.105
H 2.066 1.213 1.412
Si 0.084 -0.011 0.547
H 0.678 -0.901 -3.493
H -1.872 -1.526 0.566
H -1.633 -0.768 2.145
H 2.150 0.029 -1.269
H -1.341 1.990 0.735
H 0.868 0.949 2.681
H 1.921 -0.372 2.177
H -0.608 -2.116 1.646
Cl -1.359 -1.494 -2.493
H -0.065 0.458 -2.626
H -0.145 2.214 -0.542

Vibrational wavenumbers, cm⁻¹: 45, 70, 138, 147, 150, 166, 183, 192, 207, 211, 220, 283, 427, 625, 640, 644, 686, 703, 709, 759, 765, 782, 829, 866, 869, 871, 896, 1132, 1229, 1284, 1287, 1295, 1455, 1458, 1461, 1466, 1468, 1472, 1481, 2373, 3024, 3027, 3029, 3089, 3105, 3108, 3111, 3114, 3117, 3125, 3156
Zero-point energy: 394.5 kJ/mol
Entropy at 298.15 K (vibrations below 60 cm^-1 counted as 60): 447.3 J/(mol K)
Rotational constants (GHz): 2.034, 0.914, 0.818

### OB(O)[C@@H]1CCCN[C@@H](O)[C@@H]1O, C6H14BNO4

26
C6H14BNO4
H -0.254 -1.203 -1.902
H -2.487 1.015 0.733
O -2.328 -0.648 -0.488
N -1.238 1.413 -0.825
H -2.677 -1.232 0.190
H 1.532 0.822 -0.509
H 0.097 -1.738 0.320
H -1.959 2.082 -1.049
C 0.298 -0.265 -1.921
H -0.162 1.738 -2.544
H 1.359 0.660 2.578
H -1.473 0.582 -2.764
H -0.111 1.926 0.897
C 1.188 -0.202 -0.683
C -1.738 0.477 0.145
B 1.634 -1.010 1.687
H 3.037 -2.194 2.287
C -0.678 0.895 -2.083
H -1.084 -0.427 1.968
C -0.620 0.098 1.128
H 0.919 -0.281 -2.818
O 2.356 -2.167 1.610
O -0.140 1.333 1.663
H 2.084 -0.796 -0.873
C 0.517 -0.763 0.585
O 1.929 -0.117 2.667

Vibrational wavenumbers, cm⁻¹: 60, 95, 125, 157, 184, 188, 211, 234, 290, 298, 333, 349, 440, 474, 503, 571, 582, 602, 635, 675, 716, 745, 802, 823, 865, 877, 904, 928, 977, 1011, 1039, 1050, 1085, 1094, 1107, 1131, 1158, 1172, 1200, 1210, 1272, 1281, 1310, 1312, 1333, 1353, 1374, 1385, 1393, 1402, 1412, 1437, 1446, 1469, 1493, 1498, 1519, 1523, 3018, 3022, 3024, 3031, 3038, 3048, 3064, 3075, 3101, 3562, 3670, 3695, 3831, 3847
Zero-point energy: 587.0 kJ/mol
Entropy at 298.15 K (vibrations below 60 cm^-1 counted as 60): 445.4 J/(mol K)
Rotational constants (GHz): 1.504, 0.665, 0.585